Computed conformers (isolated molecules, atoms numbered as in the SMILES, hydrogens last, ±0.4 kJ/mol):

**N#C[C@H]1C[C@@H]2CCS[C@@H]2C1**

conformer	shape	ΔE (kJ/mol)
1	differs in other angles	0.0
2	differs in other angles	1.2
3	differs in other angles	5.8

**C=C[C@H](C[C@@H](C=C)c1ccc(N)cc1)SC**

conformer	shape	ΔE (kJ/mol)
1	C1-C2-C3-C4 -127°; C2-C3-C4-C5 175°; C3-C4-C5-C6 -177°; C4-C5-C6-C7 -114°; C4-C5-C8-C9 118°	0.0
2	C1-C2-C3-C4 -128°; C2-C3-C4-C5 65°; C3-C4-C5-C6 63°; C4-C5-C6-C7 -117°; C4-C5-C8-C9 -58°	2.4
3	C1-C2-C3-C4 16°; C2-C3-C4-C5 69°; C3-C4-C5-C6 66°; C4-C5-C6-C7 -115°; C4-C5-C8-C9 121°	7.7
4	C1-C2-C3-C4 -134°; C2-C3-C4-C5 69°; C3-C4-C5-C6 167°; C4-C5-C6-C7 -115°; C4-C5-C8-C9 -56°	9.4